## Calculated bond dissociation enthalpy by substituent (isolated molecules, 298.15 K, machine-learned potential, ±0.5 kcal/mol)

| substituent | molecule | product | bond dissociation enthalpy (kcal/mol) |
| --- | --- | --- | --- |
| fluoromethyl | CS(=O)(=O)C1CCC=C1CF | CS(=O)(=O)C1CC[C]=C1CF + [H] | 114.8 |
| H | CS(=O)(=O)C1C=CCC1 | CS(=O)(=O)C1C=[C]CC1 + [H] | 114.2 |
| 4-aminophenyl | CS(=O)(=O)C1CCC=C1c1ccc(N)cc1 | CS(=O)(=O)C1CC[C]=C1c1ccc(N)cc1 + [H] | 114.0 |
| trifluoromethyl | CS(=O)(=O)C1CCC=C1C(F)(F)F | CS(=O)(=O)C1CC[C]=C1C(F)(F)F + [H] | 115.4 |
| formyl | CS(=O)(=O)C1CCC=C1C=O | CS(=O)(=O)C1CC[C]=C1C=O + [H] | 114.5 |
| cyano | CS(=O)(=O)C1CCC=C1C#N | CS(=O)(=O)C1CC[C]=C1C#N + [H] | 115.6 |

| substituent | molecule | product | bond dissociation enthalpy (kcal/mol) |
| --- | --- | --- | --- |
| trifluoromethyl | NC(=O)C1CCN(C(F)(F)F)CC1 | NC(=O)[C]1CCN(C(F)(F)F)CC1 + [H] | 92.7 |
| amino | NC(=O)C1CCN(N)CC1 | NC(=O)[C]1CCN(N)CC1 + [H] | 92.2 |
| dimethylamino | CN(C)N1CCC(C(N)=O)CC1 | CN(C)N1CC[C](C(N)=O)CC1 + [H] | 92.3 |
| ethynyl | C#CN1CCC(C(N)=O)CC1 | C#CN1CC[C](C(N)=O)CC1 + [H] | 92.8 |
| carbamoyl | NC(=O)C1CCN(C(N)=O)CC1 | NC(=O)[C]1CCN(C(N)=O)CC1 + [H] | 91.2 |
| mercapto | NC(=O)C1CCN(S)CC1 | NC(=O)[C]1CCN(S)CC1 + [H] | 92.6 |
| acetamido | CC(=O)NN1CCC(C(N)=O)CC1 | CC(=O)NN1CC[C](C(N)=O)CC1 + [H] | 93.5 |
| chloro | NC(=O)C1CCN(Cl)CC1 | NC(=O)[C]1CCN(Cl)CC1 + [H] | 92.7 |
| carboxy | NC(=O)C1CCN(C(=O)O)CC1 | NC(=O)[C]1CCN(C(=O)O)CC1 + [H] | 92.0 |
| formyl | NC(=O)C1CCN(C=O)CC1 | NC(=O)[C]1CCN(C=O)CC1 + [H] | 92.5 |
| tert-butyl | CC(C)(C)N1CCC(C(N)=O)CC1 | CC(C)(C)N1CC[C](C(N)=O)CC1 + [H] | 92.0 |
| fluoro | NC(=O)C1CCN(F)CC1 | NC(=O)[C]1CCN(F)CC1 + [H] | 91.9 |
| cyclopropyl | NC(=O)C1CCN(C2CC2)CC1 | NC(=O)[C]1CCN(C2CC2)CC1 + [H] | 92.4 |
| methylthio | CSN1CCC(C(N)=O)CC1 | CSN1CC[C](C(N)=O)CC1 + [H] | 93.0 |
| acetyl | CC(=O)N1CCC(C(N)=O)CC1 | CC(=O)N1CC[C](C(N)=O)CC1 + [H] | 91.8 |
| H | NC(=O)C1CCNCC1 | NC(=O)[C]1CCNCC1 + [H] | 91.8 |
| aminomethyl | NCN1CCC(C(N)=O)CC1 | NCN1CC[C](C(N)=O)CC1 + [H] | 92.6 |
| phenyl | NC(=O)C1CCN(c2ccccc2)CC1 | NC(=O)[C]1CCN(c2ccccc2)CC1 + [H] | 91.4 |
| methoxycarbonyl | COC(=O)N1CCC(C(N)=O)CC1 | COC(=O)N1CC[C](C(N)=O)CC1 + [H] | 91.8 |
| cyano | N#CN1CCC(C(N)=O)CC1 | N#CN1CC[C](C(N)=O)CC1 + [H] | 93.0 |

| substituent | molecule | product | bond dissociation enthalpy (kcal/mol) |
| --- | --- | --- | --- |
| dimethylamino | CN(C)CNC(=O)C(N)S | CN(C)CNC(=O)[C](N)S + [H] | 82.8 |
| 2-thienyl | NC(S)C(=O)NCc1cccs1 | N[C](S)C(=O)NCc1cccs1 + [H] | 80.2 |
| mercapto | NC(S)C(=O)NCS | N[C](S)C(=O)NCS + [H] | 79.4 |
| methoxycarbonyl | COC(=O)CNC(=O)C(N)S | COC(=O)CNC(=O)[C](N)S + [H] | 82.5 |
| H | CNC(=O)C(N)S | CNC(=O)[C](N)S + [H] | 80.1 |
| hydroxy | NC(S)C(=O)NCO | N[C](S)C(=O)NCO + [H] | 79.2 |
| carbamoyl | NC(=O)CNC(=O)C(N)S | N[C](S)C(=O)NCC(N)=O + [H] | 79.3 |
| methylthio | CSCNC(=O)C(N)S | CSCNC(=O)[C](N)S + [H] | 82.5 |
| bromo | NC(S)C(=O)NCBr | N[C](S)C(=O)NCBr + [H] | 78.7 |
| fluoro | NC(S)C(=O)NCF | N[C](S)C(=O)NCF + [H] | 78.9 |
| cyano | N#CCNC(=O)C(N)S | N#CCNC(=O)[C](N)S + [H] | 79.3 |
| isopropyl | CC(C)CNC(=O)C(N)S | CC(C)CNC(=O)[C](N)S + [H] | 79.9 |
| aminomethyl | NCCNC(=O)C(N)S | NCCNC(=O)[C](N)S + [H] | 81.1 |
| tert-butyl | CC(C)(C)CNC(=O)C(N)S | CC(C)(C)CNC(=O)[C](N)S + [H] | 80.0 |
| formyl | NC(S)C(=O)NCC=O | N[C](S)C(=O)NCC=O + [H] | 79.5 |
| chloro | NC(S)C(=O)NCCl | N[C](S)C(=O)NCCl + [H] | 78.9 |
| methoxy | COCNC(=O)C(N)S | COCNC(=O)[C](N)S + [H] | 79.5 |
| cyclopropyl | NC(S)C(=O)NCC1CC1 | N[C](S)C(=O)NCC1CC1 + [H] | 80.1 |
| trifluoromethyl | NC(S)C(=O)NCC(F)(F)F | N[C](S)C(=O)NCC(F)(F)F + [H] | 79.4 |
| phenyl | NC(S)C(=O)NCc1ccccc1 | N[C](S)C(=O)NCc1ccccc1 + [H] | 79.9 |